Geometry (computed, isolated molecules, Å, at the energy minimum)

**O=C(Cc1ccc([N+](=O)[O-])cc1)O/N=C\Cl, C9H7ClN2O4**

23
O=C(Cc1ccc([N+](=O)[O-])cc1)O/N=C\Cl C9H7ClN2O4
O -0.81 -1.86 -2.67
C -0.22 -1.86 -1.63
C -0.82 -1.90 -0.25
C -0.79 -0.53 0.38
C -1.85 0.35 0.17
C -1.83 1.63 0.72
C -0.73 2.00 1.48
N -0.70 3.34 2.07
O 0.28 3.65 2.73
O -1.66 4.07 1.86
C 0.35 1.15 1.69
C 0.31 -0.12 1.13
O 1.15 -1.81 -1.50
N 1.80 -1.72 -2.73
C 3.05 -1.58 -2.58
Cl 3.91 -1.49 -1.10
H -1.84 -2.25 -0.36
H -0.26 -2.61 0.36
H -2.70 0.04 -0.42
H -2.64 2.32 0.58
H 1.19 1.49 2.28
H 1.14 -0.79 1.27
H 3.65 -1.51 -3.48

Rotational constants (GHz): 0.766, 0.234, 0.194

**C[C@H](C[S@](C)=O)OC(=O)CCF, C7H13FO3S**

25
C[C@H](C[S@](C)=O)OC(=O)CCF C7H13FO3S
C -0.84 -0.04 2.50
C -0.48 -0.25 1.05
C -0.09 -1.70 0.74
S -1.51 -2.77 0.37
C -1.88 -2.11 -1.25
O -2.62 -2.36 1.27
O 0.66 0.61 0.78
C 0.90 0.88 -0.50
O 0.24 0.44 -1.42
C 2.10 1.77 -0.67
C 1.91 2.75 -1.80
F 0.91 3.65 -1.45
H -1.68 -0.68 2.75
H -1.10 1.00 2.67
H 0.01 -0.30 3.14
H -1.29 0.07 0.40
H 0.41 -2.15 1.60
H 0.57 -1.76 -0.12
H -2.77 -2.64 -1.59
H -1.05 -2.32 -1.92
H -2.07 -1.04 -1.20
H 2.32 2.29 0.26
H 2.95 1.13 -0.90
H 2.82 3.31 -1.99
H 1.58 2.24 -2.71

Rotational constants (GHz): 1.656, 0.370, 0.336

**C#CC[C@H](N)Oc1ccccc1, C10H11NO**

23
C#CC[C@H](N)Oc1ccccc1 C10H11NO
C -2.44 -3.39 -0.77
C -2.55 -2.29 -0.29
C -2.67 -0.93 0.24
C -1.53 -0.02 -0.22
N -1.45 -0.02 -1.64
O -0.37 -0.50 0.46
C 0.74 0.29 0.46
C 0.80 1.58 -0.06
C 2.00 2.30 0.02
C 3.13 1.74 0.61
C 3.06 0.45 1.12
C 1.88 -0.28 1.04
H -2.36 -4.37 -1.17
H -2.66 -0.97 1.33
H -3.61 -0.50 -0.08
H -1.74 0.99 0.13
H -1.34 -0.97 -1.99
H -0.66 0.53 -1.97
H -0.06 2.05 -0.52
H 2.03 3.30 -0.38
H 4.05 2.31 0.66
H 3.93 -0.00 1.58
H 1.81 -1.28 1.44

Rotational constants (GHz): 2.433, 0.490, 0.441